Computed bond strengths of ON(CC(F)F)c1nc(Cl)nc(C#Cc2nnns2)c1F (gas phase, 298.15 K, ±0.03 eV)

bond	radicals formed	bond dissociation enthalpy (eV)
C-C	[C]#Cc1nc(Cl)nc(N(O)CC(F)F)c1F + [c]1nnns1	6.109
C-C	ON(CC(F)F)c1nc(Cl)n[c]c1F + [C]#Cc1nnns1	5.914
C-F	ON(CC(F)F)c1[c]c(C#Cc2nnns2)nc(Cl)n1 + fluorine atom ([F])	5.306
C-F	ON(C[CH]F)c1nc(Cl)nc(C#Cc2nnns2)c1F + fluorine atom ([F])	5.201
C-H	ON(C[C](F)F)c1nc(Cl)nc(C#Cc2nnns2)c1F + hydrogen atom ([H])	4.471
C-H	ON([CH]C(F)F)c1nc(Cl)nc(C#Cc2nnns2)c1F + hydrogen atom ([H])	4.124
C-Cl	ON(CC(F)F)c1n[c]nc(C#Cc2nnns2)c1F + chlorine atom ([Cl])	4.064
C-C	[CH2]N(O)c1nc(Cl)nc(C#Cc2nnns2)c1F + F[CH]F	3.700
C-N	O[N]CC(F)F + Fc1[c]nc(Cl)nc1C#Cc1nnns1	3.652
O-H	[O]N(CC(F)F)c1nc(Cl)nc(C#Cc2nnns2)c1F + hydrogen atom ([H])	3.420
C-N	O[N]c1nc(Cl)nc(C#Cc2nnns2)c1F + [CH2]C(F)F	2.896
N-O	hydroxyl radical ([OH]) + Fc1c(C#Cc2nnns2)nc(Cl)nc1[N]CC(F)F	2.492